**Calculated enthalpies of isomers (isolated molecules, 298.15 K, from a machine-learned potential, ±1 kJ/mol)**

C13H12

isomer: relative enthalpy (kJ/mol)
C#Cc1cccc(/C=C/C2CC2)c1: 0.0
C#Cc1cccc(/C=C\C2CC2)c1: 1.8

C10H17NO5S3

NS(=O)(=O)[C@H]1OC[C@H]([C@@H](O)[C@]23CCS[C@H]2CCS3)O1: 0.0
NS(=O)(=O)[C@H]1OC[C@@H]([C@H](O)[C@]23CCS[C@@H]2CCS3)O1: 37.5
NS(=O)(=O)[C@H]1OC[C@@H]([C@H](O)[C@@]23CCS[C@H]2CCS3)O1: 39.2
NS(=O)(=O)[C@H]1OC[C@H]([C@H](O)[C@@]23CCS[C@H]2CCS3)O1: 40.9

C4H6N2OS

N#CCC/C(S)=N/O: 0.0
N#CCC/C(S)=N\O: 12.5